## Heats of reaction, computed (isolated molecules, 298.15 K, machine-learned potential, ±3 kJ/mol)

| reaction | type | reaction enthalpy (kJ/mol) | ΔG (kJ/mol) | log10 K |
| --- | --- | --- | --- | --- |
| CC(=O)OCC=Cc1ccccc1 + ClCl → CC(=O)OC(Cl)C=Cc1ccccc1 + Cl | chlorination of a saturated carbon | -123 | -121 | 21.1 |
| CC(=O)OCC=Cc1ccccc1 + O → CC(=O)OCCC(O)c1ccccc1 | addition of water to the C=C bond | -37 | 11 | -1.9 |
| CC(=O)OCC=Cc1ccccc1 + ClCl → CC(=O)OCC=Cc1cccc(Cl)c1 + Cl | chlorination of the aromatic ring | -123 | -120 | 21.1 |
| CC(=O)OCC=Cc1ccccc1 + C → C=CCOC(C)=O + Cc1ccccc1 | exchange of groups with methane | 31 | 18 | -3.1 |
| CC(=O)OCC=Cc1ccccc1 + Br → CC(=O)OCCC(Br)c1ccccc1 | addition of hydrogen bromide to the C=C bond | -65 | -19 | 3.2 |
| CC(=O)OCC=Cc1ccccc1 + Cl → CC(=O)OCCC(Cl)c1ccccc1 | addition of hydrogen chloride to the C=C bond | -56 | -9 | 1.6 |
| CC(=O)OCC=Cc1ccccc1 + Br → CC(=O)OCC(Br)Cc1ccccc1 | addition of hydrogen bromide to the C=C bond | -68 | -18 | 3.1 |
| CC(=O)OCC=Cc1ccccc1 + [H][H] → CC(=O)OCCCc1ccccc1 | hydrogenation of the C=C bond | -116 | -75 | 13.1 |
| CC(C)(C)C=CCC(C)(C)C + O → CC(C)(C)CCC(O)C(C)(C)C | addition of water to the C=C bond | -34 | 14 | -2.5 |
| CC(C)(C)C=CCC(C)(C)C + Br → CC(C)(C)CC(Br)CC(C)(C)C | addition of hydrogen bromide to the C=C bond | -51 | -2 | 0.3 |
| CC(C)(C)C=CCC(C)(C)C + ClCl → CC(C)(C)C=CCC(C)(C)CCl + Cl | chlorination of a saturated carbon | -124 | -120 | 20.9 |
| CC(C)(C)C=CCC(C)(C)C + ClCl → CC(C)(C)CC=CC(C)(C)CCl + Cl | chlorination of a saturated carbon | -120 | -118 | 20.6 |
| CC(C)(C)C=CCC(C)(C)C + Br → CC(C)(C)CCC(Br)C(C)(C)C | addition of hydrogen bromide to the C=C bond | -65 | -18 | 3.2 |
| CC(C)(C)C=CCC(C)(C)C + Cl → CC(C)(C)CC(Cl)CC(C)(C)C | addition of hydrogen chloride to the C=C bond | -45 | 4 | -0.8 |
| CC(C)(C)C=CCC(C)(C)C + Cl → CC(C)(C)CCC(Cl)C(C)(C)C | addition of hydrogen chloride to the C=C bond | -58 | -11 | 2.0 |
| CC(C)(C)C=CCC(C)(C)C + C → C=CC(C)(C)C + CCC(C)(C)C | exchange of groups with methane | 25 | 15 | -2.7 |
| CC(C)(C)C=CCC(F)(F)F + ClCl → CC(C)(C)C=CC(Cl)C(F)(F)F + Cl | chlorination of a saturated carbon | -105 | -102 | 17.9 |
| CC(C)(C)C=CCC(F)(F)F + C → CC(C)C + CC=CCC(F)(F)F | exchange of groups with methane | 18 | 8 | -1.5 |
| CC(C)(C)C=CCC(F)(F)F + O → CC(C)(C)C(O)CCC(F)(F)F | addition of water to the C=C bond | -43 | 6 | -1.0 |
| CC(C)(C)C=CCC(F)(F)F + Br → CC(C)(C)CC(Br)CC(F)(F)F | addition of hydrogen bromide to the C=C bond | -53 | -5 | 0.9 |
| CC(C)(C)C=CCC(F)(F)F + [H][H] → CC(C)(C)CCCC(F)(F)F | hydrogenation of the C=C bond | -119 | -82 | 14.4 |
| CC(C)(C)C=CCC(F)(F)F + ClCl → CC(C)(C=CCC(F)(F)F)CCl + Cl | chlorination of a saturated carbon | -118 | -116 | 20.3 |
| CC(C)(C)C=CCC(F)(F)F + Cl → CC(C)(C)C(Cl)CCC(F)(F)F | addition of hydrogen chloride to the C=C bond | -62 | -16 | 2.8 |
| CC(C)(C)C=CCC(F)(F)F + Cl → CC(C)(C)CC(Cl)CC(F)(F)F | addition of hydrogen chloride to the C=C bond | -47 | 1 | -0.2 |
| CC(C)(C)C=CCCl + C=CC=C → CC(C)(C)C1CC=CCC1CCl | Diels-Alder reaction with 1,3-butadiene | -144 | -76 | 13.4 |
| CC(C)(C)C=CCCl + O → CC(C)(C)C=CCO + Cl | exchange of chlorine for hydroxyl | 26 | 28 | -4.8 |
| CC(C)(C)C=CCCl + Cl → CC(C)(C)C(Cl)CCCl | addition of hydrogen chloride to the C=C bond | -65 | -18 | 3.1 |
| CC(C)(C)C=CCCl + Br → CC(C)(C)C(Br)CCCl | addition of hydrogen bromide to the C=C bond | -72 | -24 | 4.3 |
| CC(C)(C)C=CCCl + ClCl → CC(C)(C)C=CC(Cl)Cl + Cl | chlorination of a saturated carbon | -113 | -110 | 19.4 |
| CC(C)(C)C=CCCl + BrBr → CC(C)(C)C(Br)C(Br)CCl | addition of bromine to the C=C bond | -108 | -56 | 9.7 |
| CC(C)(C)C=CCCl + [H][H] → CC(C)(C)CCCCl | hydrogenation of the C=C bond | -119 | -81 | 14.3 |
| CC(C)(C)C=CCCl + O → CC(C)(C)C(O)CCCl | addition of water to the C=C bond | -44 | 5 | -0.8 |
| CC(C)(C)C=CCS + Cl → CC(C)(C)C(Cl)CCS | addition of hydrogen chloride to the C=C bond | -62 | -14 | 2.5 |
| CC(C)(C)C=CCS + [H][H] → CC(C)(C)CCCS | hydrogenation of the C=C bond | -114 | -79 | 13.9 |
| CC(C)(C)C=CCS + O → CC(C)(C)C(O)CCS | addition of water to the C=C bond | -38 | 12 | -2.1 |
| CC(C)(C)C=CCS + ClCl → CC(C)(C=CCS)CCl + Cl | chlorination of a saturated carbon | -119 | -116 | 20.4 |
| CC(C)(C)C=CCS + O → CC(C)(C)CC(O)CS | addition of water to the C=C bond | -43 | 7 | -1.2 |
| CC(C)(C)C=CCS + C=CC=C → CC(C)(C)C1CC=CCC1CS | Diels-Alder reaction with 1,3-butadiene | -140 | -73 | 12.7 |
| CC(C)(C)C=CCS + BrBr → CC(C)(C)C(Br)C(Br)CS | addition of bromine to the C=C bond | -104 | -52 | 9.1 |
| CC(C)(C)C=CCS + ClCl → CC(C)(C)C=CC(S)Cl + Cl | chlorination of a saturated carbon | -116 | -113 | 19.8 |
| CC(C)(C)C=CCS(C)(=O)=O + O → CC(C)(C)C(O)CCS(C)(=O)=O | addition of water to the C=C bond | -38 | 10 | -1.7 |
| CC(C)(C)C=CCS(C)(=O)=O + [H][H] → CC(C)(C)CCCS(C)(=O)=O | hydrogenation of the C=C bond | -113 | -77 | 13.4 |
| CC(C)(C)C=CCS(C)(=O)=O + C → CC + CC(C)C=CCS(C)(=O)=O | exchange of groups with methane | 21 | 14 | -2.5 |
| CC(C)(C)C=CCS(C)(=O)=O + C=CC=C → CC(C)(C)C1CC=CCC1CS(C)(=O)=O | Diels-Alder reaction with 1,3-butadiene | -142 | -74 | 13.0 |
| CC(C)(C)C=CCS(C)(=O)=O + ClCl → CC(C)(C=CCS(C)(=O)=O)CCl + Cl | chlorination of a saturated carbon | -118 | -115 | 20.1 |
| CC(C)(C)C=CCS(C)(=O)=O + O → CC(C)(C)CC(O)CS(C)(=O)=O | addition of water to the C=C bond | -40 | 11 | -1.9 |
| CC(C)(C)C=CCS(C)(=O)=O + BrBr → CC(C)(C)C(Br)C(Br)CS(C)(=O)=O | addition of bromine to the C=C bond | -98 | -45 | 7.9 |
| CC(C)(C)C=CCS(C)(=O)=O + Cl → CC(C)(C)CC(Cl)CS(C)(=O)=O | addition of hydrogen chloride to the C=C bond | -46 | 2 | -0.4 |
| CC(C)(C)C=CC[SiH3] + C → C=CC(C)(C)C + CC[SiH3] | exchange of groups with methane | 26 | 18 | -3.1 |
| CC(C)(C)C=CC[SiH3] + BrBr → CC(C)(C)C(Br)C(Br)C[SiH3] | addition of bromine to the C=C bond | -103 | -51 | 8.9 |
| CC(C)(C)C=CC[SiH3] + ClCl → CC(C)(C)C=CC([SiH3])Cl + Cl | chlorination of a saturated carbon | -115 | -113 | 19.7 |
| CC(C)(C)C=CC[SiH3] + ClCl → CC(C)(C=CC[SiH3])CCl + Cl | chlorination of a saturated carbon | -120 | -118 | 20.6 |
| CC(C)(C)C=CC[SiH3] + C=CC=C → CC(C)(C)C1CC=CCC1C[SiH3] | Diels-Alder reaction with 1,3-butadiene | -135 | -68 | 11.9 |
| CC(C)(C)C=CC[SiH3] + O → CC(C)(C)C(O)CC[SiH3] | addition of water to the C=C bond | -35 | 16 | -2.9 |
| CC(C)(C)C=CC[SiH3] + O → CC(C)(C)CC(O)C[SiH3] | addition of water to the C=C bond | -31 | 17 | -2.9 |
| CC(C)(C)C=CC[SiH3] + Cl → CC(C)(C)C(Cl)CC[SiH3] | addition of hydrogen chloride to the C=C bond | -57 | -12 | 2.1 |
| CC(C)(C)CC=CBr + Cl → CC(C)(C)CC(Cl)CBr | addition of hydrogen chloride to the C=C bond | -61 | -15 | 2.6 |
| CC(C)(C)CC=CBr + ClCl → CC(C)(CCl)CC=CBr + Cl | chlorination of a saturated carbon | -120 | -118 | 20.7 |
| CC(C)(C)CC=CBr + O → CC(C)(C)CCC(O)Br | addition of water to the C=C bond | -53 | -6 | 1.0 |
| CC(C)(C)CC=CBr + C=CC=C → CC(C)(C)CC1CC=CCC1Br | Diels-Alder reaction with 1,3-butadiene | -166 | -102 | 17.8 |
| CC(C)(C)CC=CBr + Br → CC(C)(C)CCC(Br)Br | addition of hydrogen bromide to the C=C bond | -57 | -12 | 2.1 |
| CC(C)(C)CC=CBr + Br → CC(C)(C)CC(Br)CBr | addition of hydrogen bromide to the C=C bond | -69 | -23 | 4.1 |
| CC(C)(C)CC=CBr + Cl → CC(C)(C)CCC(Cl)Br | addition of hydrogen chloride to the C=C bond | -50 | -6 | 1.0 |
| CC(C)(C)CC=CBr + C → C=CBr + CCC(C)(C)C | exchange of groups with methane | 28 | 19 | -3.3 |